Distorted molecules: calculated positions (Å), relaxed positions (Å), forces (kcal/mol/Å, ±0.2) and work on the way back, half of force times distance (kcal/mol); atoms in the order of the SMILES, hydrogens last

C#CC/C(C[N+](=O)[O-])=N/C:

18
positions, relaxed positions, forces, work
C -0.563 -3.312 -1.224 -0.578 -3.192 -1.180 127.1 174.8 37.9 10.4
C 0.228 -2.256 -0.995 0.153 -2.240 -1.065 -168.5 -209.3 -44.5 6.2
C 0.989 -1.109 -0.868 0.999 -1.060 -0.899 -3.0 115.4 -70.7 3.9
C 0.466 -0.028 0.073 0.428 -0.098 0.118 -40.6 -28.1 39.8 2.7
C -1.110 0.401 -0.164 -0.978 0.404 -0.171 109.9 8.2 -19.6 7.3
N -0.809 1.679 -0.863 -0.884 1.697 -0.917 -51.3 27.7 -54.9 3.7
O -0.457 1.577 -2.022 -0.506 1.633 -2.077 29.8 -34.6 -24.7 -1.0
O -1.119 2.783 -0.480 -1.158 2.723 -0.316 -4.5 10.9 61.2 4.8
N 1.186 0.268 1.070 1.146 0.229 1.110 -8.5 -3.1 41.0 1.1
C 0.708 1.196 2.366 0.696 1.189 2.098 -94.0 186.4 -434.4 58.1
H -1.244 -4.102 -1.374 -1.202 -4.044 -1.289 -3.8 -9.4 -0.4 -0.4
H 1.001 -0.455 -1.932 1.085 -0.545 -1.858 5.7 -47.3 51.5 4.3
H 1.953 -1.352 -0.574 1.995 -1.343 -0.568 46.3 -2.4 9.3 1.0
H -1.441 -0.261 -0.954 -1.497 -0.289 -0.826 -19.9 -1.7 13.2 1.4
H -1.541 0.617 0.770 -1.553 0.598 0.725 -27.6 -5.5 14.8 -0.1
H -0.389 1.527 1.853 -0.316 1.572 1.963 64.3 -13.1 70.1 5.9
H 0.906 0.714 3.061 0.787 0.730 3.080 58.2 -175.8 270.1 -2.3
H 1.457 1.927 1.976 1.383 2.035 2.073 -19.6 7.0 40.4 3.1

Sum of the work: 109.9 kcal/mol. Energy above the relaxed shape: 112.8 kcal/mol

NC/C=C(\O)CB(O)O:

19
positions, relaxed positions, forces, work
N -0.972 0.578 -2.343 -1.019 0.504 -2.377 -71.4 151.5 1.3 -3.9
C -1.951 0.363 -1.234 -1.998 0.236 -1.308 -44.2 -99.2 -36.7 8.7
C -1.328 -0.257 0.044 -1.309 -0.161 -0.034 -21.5 84.0 -142.7 9.4
C -0.241 0.375 0.293 -0.133 0.339 0.373 161.6 -9.0 165.0 15.5
O 0.699 1.401 -0.324 0.578 1.248 -0.362 -111.3 -78.4 -10.1 12.9
C 0.498 -0.192 1.705 0.567 -0.031 1.638 37.3 135.7 -46.9 13.8
B 2.040 -0.607 1.448 2.020 -0.645 1.411 -37.4 4.4 -44.4 1.1
O 2.380 -1.607 2.188 2.556 -1.570 2.260 90.8 -50.0 13.3 7.5
O 2.984 -0.267 0.471 2.803 -0.256 0.379 -113.7 70.4 -49.2 12.9
H -1.479 1.046 -3.236 -1.476 0.896 -3.190 32.0 -24.5 69.2 3.5
H -0.738 -0.242 -2.684 -0.582 -0.363 -2.665 39.8 -117.7 -39.9 9.8
H -2.435 1.254 -0.913 -2.565 1.158 -1.162 -13.4 17.1 -11.0 1.4
H -2.706 -0.484 -1.651 -2.719 -0.536 -1.588 21.0 52.7 24.4 -0.7
H -1.927 -0.889 0.559 -1.805 -0.869 0.612 -21.3 -42.2 44.4 -0.5
H 0.128 1.313 -1.174 0.156 1.273 -1.250 38.5 22.6 -4.2 0.2
H -0.114 -0.687 2.458 -0.069 -0.698 2.221 -0.3 -7.4 -13.7 1.7
H 0.828 0.869 2.239 0.695 0.882 2.232 -26.6 -46.5 -20.5 1.5
H 1.966 -2.009 2.897 1.958 -1.818 2.962 -35.2 -11.2 35.7 0.2
H 2.263 0.366 -0.229 2.342 0.408 -0.148 75.0 -52.4 66.1 4.5

Sum of the work: 99.6 kcal/mol. Energy above the relaxed shape: 110.4 kcal/mol